# Computed conformers (isolated molecules, atoms numbered as in the SMILES, hydrogens last, ±0.4 kJ/mol)

## OB(O)/C=C/OCC(F)(F)F

| conformer | shape | relative energy (kJ/mol) |
| --- | --- | --- |
| 1 | H12-O1-B2-O3 -180°; O1-B2-O3-H13 0°; O1-B2-C4-C5 -179°; C4-C5-O6-C7 0°; C5-O6-C7-C8 -180° | 0.00 |
| 2 | H12-O1-B2-O3 0°; O1-B2-O3-H13 -179°; O1-B2-C4-C5 -178°; C4-C5-O6-C7 0°; C5-O6-C7-C8 179° | 4.29 |
| 3 | H12-O1-B2-O3 179°; O1-B2-O3-H13 -1°; O1-B2-C4-C5 180°; C4-C5-O6-C7 -5°; C5-O6-C7-C8 94° | 5.43 |

## OB(O)/C=C\OCC(F)(F)F

| conformer | shape | relative energy (kJ/mol) |
| --- | --- | --- |
| 1 | H12-O1-B2-O3 -180°; O1-B2-O3-H13 0°; O1-B2-C4-C5 -2°; C4-C5-O6-C7 172°; C5-O6-C7-C8 -88° | 0.00 |
| 2 | H12-O1-B2-O3 0°; O1-B2-O3-H13 180°; O1-B2-C4-C5 -179°; C4-C5-O6-C7 179°; C5-O6-C7-C8 178° | 2.78 |
| 3 | H12-O1-B2-O3 -180°; O1-B2-O3-H13 180°; O1-B2-C4-C5 1°; C4-C5-O6-C7 -171°; C5-O6-C7-C8 86° | 10.67 |
| 4 | H12-O1-B2-O3 -1°; O1-B2-O3-H13 0°; O1-B2-C4-C5 -1°; C4-C5-O6-C7 -175°; C5-O6-C7-C8 88° | 27.92 |

## CCOCC(=O)c1ccc(C[C@@H]2CCS2)cc1

| conformer | shape | relative energy (kJ/mol) |
| --- | --- | --- |
| 1 | C1-C2-O3-C4 179°; C2-O3-C4-C5 65°; O3-C4-C5-O6 -134°; C4-C5-C7-C8 9°; C9-C10-C11-C12 97° | 0.00 |
| 2 | C1-C2-O3-C4 179°; C2-O3-C4-C5 -66°; O3-C4-C5-O6 136°; C4-C5-C7-C8 170°; C9-C10-C11-C12 -75° | 0.03 |
| 3 | C1-C2-O3-C4 179°; C2-O3-C4-C5 65°; O3-C4-C5-O6 -134°; C4-C5-C7-C8 11°; C9-C10-C11-C12 -77° | 0.15 |
| 4 | C1-C2-O3-C4 179°; C2-O3-C4-C5 66°; O3-C4-C5-O6 -135°; C4-C5-C7-C8 10°; C9-C10-C11-C12 102° | 1.84 |
| 5 | C1-C2-O3-C4 178°; C2-O3-C4-C5 76°; O3-C4-C5-O6 -1°; C4-C5-C7-C8 177°; C9-C10-C11-C12 96° | 2.87 |

## COC(=O)N1CCN(CO)CC1

| conformer | shape | relative energy (kJ/mol) |
| --- | --- | --- |
| 1 | C1-O2-C3-O4 -1°; O2-C3-N5-C6 12°; C7-N8-C9-O10 69°; N8-C9-O10-H22 54° | 0.00 |
| 2 | C1-O2-C3-O4 0°; O2-C3-N5-C6 175°; C7-N8-C9-O10 168°; N8-C9-O10-H22 -54° | 0.58 |
| 3 | C1-O2-C3-O4 -1°; O2-C3-N5-C6 12°; C7-N8-C9-O10 -166°; N8-C9-O10-H22 52° | 1.13 |
| 4 | C1-O2-C3-O4 -2°; O2-C3-N5-C6 172°; C7-N8-C9-O10 64°; N8-C9-O10-H22 -178° | 3.92 |
| 5 | C1-O2-C3-O4 0°; O2-C3-N5-C6 175°; C7-N8-C9-O10 -64°; N8-C9-O10-H22 179° | 4.43 |

## COC(CCN)(OC)[S@@](C)=O

| conformer | shape | relative energy (kJ/mol) |
| --- | --- | --- |
| 1 | C1-O2-C3-C4 -58°; O2-C3-C4-C5 -176°; C3-C4-C5-N6 82°; C4-C5-N6-H19 -82°; O2-C3-O7-C8 57°; hydrogen bond N6-H···O11 2.00 Å | 0.00 |
| 2 | C1-O2-C3-C4 41°; O2-C3-C4-C5 178°; C3-C4-C5-N6 -68°; C4-C5-N6-H19 72°; O2-C3-O7-C8 -60° | 6.15 |
| 3 | C1-O2-C3-C4 -60°; O2-C3-C4-C5 180°; C3-C4-C5-N6 82°; C4-C5-N6-H19 -63°; O2-C3-O7-C8 57°; hydrogen bond N6-H···O11 2.02 Å | 10.00 |
| 4 | C1-O2-C3-C4 -61°; O2-C3-C4-C5 97°; C3-C4-C5-N6 -180°; C4-C5-N6-H19 -60°; O2-C3-O7-C8 54° | 11.41 |
| 5 | C1-O2-C3-C4 -57°; O2-C3-C4-C5 -51°; C3-C4-C5-N6 163°; C4-C5-N6-H19 63°; O2-C3-O7-C8 48° | 12.73 |

## ONc1ccn(C(F)(F)F)c1

| conformer | shape | relative energy (kJ/mol) |
| --- | --- | --- |
| 1 | H12-O1-N2-C3 -123°; O1-N2-C3-C4 -168°; C5-N6-C7-F8 83° | 0.00 |
| 2 | H12-O1-N2-C3 -127°; O1-N2-C3-C4 62°; C5-N6-C7-F8 -158° | 3.91 |